**Geometry (calculated, isolated molecules, Å, at the energy minimum)**

50
C17H26FNO4S
H -0.271 -1.037 2.295
F -3.040 -3.944 1.267
C 1.846 -1.519 -1.708
H -1.032 1.105 -1.362
H 0.098 0.620 4.399
N 0.071 -2.864 -0.150
C -2.178 -3.373 0.416
O 0.491 -1.667 -2.091
C 2.728 -1.774 -2.907
H -2.592 1.702 1.336
C -0.737 2.238 0.446
C -1.303 2.089 -0.969
H 2.481 0.210 1.795
H 2.087 -2.163 -0.866
H -1.477 3.989 -1.990
C -0.828 -3.428 0.673
H 1.218 2.208 1.393
C -1.551 1.378 1.412
C -2.655 -2.723 -0.716
H -1.956 0.861 3.423
H 2.612 -2.811 -3.212
H -0.454 -3.928 1.556
H -0.836 3.285 0.757
S 2.097 0.198 -1.175
C 0.178 0.817 3.329
H 1.106 -1.119 3.360
C 0.609 -0.480 2.628
O 3.470 0.318 -0.770
H 0.974 1.556 3.235
C -1.173 1.410 2.893
H 0.182 3.503 -1.674
C 0.760 1.902 0.457
H -3.716 -2.678 -0.910
C 1.590 -0.325 1.461
H -2.024 -1.612 -2.455
C -0.803 3.133 -1.967
H 1.913 -1.325 1.168
H -2.394 2.110 -0.934
H 2.435 -1.124 -3.729
H -0.026 2.001 -3.307
H -1.233 2.440 3.255
O -0.755 2.629 -3.290
H 0.101 -0.087 -0.077
C -1.733 -2.143 -1.562
H 1.256 2.480 -0.322
O 1.601 1.035 -2.238
C -0.378 -2.251 -1.224
H -1.552 0.342 1.059
C 1.022 0.401 0.245
H 3.768 -1.586 -2.652

Structure: C[C@H](Oc1ccc(F)cn1)S(=O)(=O)[C@H]1CCCCC[C@H](CCO)C1

50
C17H26FNO4S
H 0.279 3.097 -4.149
O -1.860 2.169 -2.803
C 0.409 -2.536 0.985
C 3.177 0.823 -0.005
H -1.859 -2.371 2.557
H 1.324 1.670 -4.279
C 1.079 2.537 -3.671
N 1.275 2.249 0.339
H 0.703 -2.712 2.027
C -2.813 0.282 -0.847
H -0.995 1.259 -0.160
H -4.541 -0.005 0.320
H 1.664 -4.101 0.210
C 1.637 2.386 1.626
O -0.668 0.071 -3.395
H -3.058 -0.506 -1.565
C 0.653 2.093 -2.290
C -0.836 -0.571 1.959
H 4.418 0.470 1.718
C 2.025 1.492 -0.434
H -3.248 0.740 1.217
H -1.116 -1.663 -0.931
H 1.957 3.173 -3.577
O 2.755 -2.339 0.313
H -2.601 -0.889 3.104
F 3.071 1.911 3.425
H -3.266 1.199 -1.223
C 2.750 1.758 2.131
H 1.291 -2.848 -0.966
O 1.686 1.300 -1.737
C 0.046 -1.060 0.808
C -1.289 0.466 -0.853
H -1.083 0.481 1.800
H -4.030 -1.881 1.486
C -2.112 -1.356 2.244
H 1.018 3.008 2.257
H 3.034 -2.541 1.209
H -0.473 -3.159 0.804
C 3.545 0.962 1.315
H 0.977 -0.494 0.892
C -0.488 -0.826 -0.619
H 0.365 -0.844 -1.295
H 0.407 2.923 -1.632
H -2.762 -2.088 0.314
C 1.528 -3.024 0.081
H 3.726 0.201 -0.693
H -0.222 -0.588 2.865
C -3.466 -0.052 0.495
S -0.892 1.155 -2.478
C -3.120 -1.420 1.099

Structure: C[C@H](Oc1ccc(F)cn1)S(=O)(=O)[C@H]1CCCCC[C@@H](CCO)C1

50
C17H26FNO4S
H 3.404 1.448 0.469
H -2.415 -2.231 2.422
H 1.516 -1.231 -1.329
H 0.086 -1.596 -3.242
H -4.376 -3.110 1.086
C -1.043 1.458 2.052
C -0.219 -0.876 -2.479
O 1.167 0.746 3.280
H -1.354 1.809 1.072
C -4.699 -1.197 0.165
H -1.668 -0.789 -0.889
C -1.237 -1.529 -1.569
H 5.063 0.433 -1.239
H 0.362 -0.748 0.994
C 0.705 0.635 -0.637
C -2.974 -1.608 1.740
H -2.517 2.544 3.131
H 2.305 -0.564 -3.467
H 1.259 1.563 -0.767
O 1.259 2.568 1.594
C -4.291 0.113 0.076
H -0.714 -0.049 -2.999
H -4.805 0.807 -0.574
N -3.250 0.580 0.785
C -4.044 -2.085 1.011
H -0.352 0.910 -0.673
C 3.616 0.387 0.316
H -1.246 -2.964 -0.255
C 4.014 0.145 -1.150
C 1.031 -0.359 -1.767
C 1.047 0.063 0.737
H 2.509 -1.461 0.434
H 2.649 -0.626 1.954
H 3.910 1.112 -3.064
F -5.740 -1.623 -0.564
H 2.985 1.904 -1.824
H 3.982 -0.929 -1.364
H 1.454 0.965 -3.408
O -0.591 -2.559 -0.826
H -1.125 2.032 4.112
C -1.436 2.422 3.146
S 0.756 1.288 2.016
C 3.240 0.920 -2.223
H -2.052 -1.942 -2.168
O -1.556 0.156 2.304
H -0.965 3.388 2.978
H 4.496 0.171 0.924
C -2.619 -0.261 1.579
C 2.479 -0.470 0.889
C 1.994 0.239 -2.792

Structure: C[C@H](Oc1ccc(F)cn1)S(=O)(=O)[C@@H]1CCCCC[C@H](CCO)C1

50
C17H26FNO4S
C 2.256 0.457 -5.588
C 2.969 0.059 -4.463
H 0.394 1.180 -6.353
F 2.846 0.427 -6.792
H -0.763 0.633 3.899
N 0.322 0.919 -4.293
H 3.836 -1.558 1.467
H -1.823 -0.522 -3.091
H -2.242 1.500 4.183
H -0.870 2.470 2.335
H -3.208 -0.553 4.174
S -1.172 1.994 -0.430
H 3.992 -0.273 -4.557
H -3.189 -0.397 2.442
C 1.701 -1.737 1.581
H -2.932 0.244 -1.940
H 0.628 -0.571 3.002
H -1.118 1.803 -2.710
H -1.688 -0.892 -1.367
C -0.752 -1.936 2.082
C -1.149 0.848 0.959
C 0.951 0.876 -5.479
C -1.699 -1.732 3.266
C -1.586 1.660 2.178
O -0.054 2.883 -0.298
C -1.740 0.849 3.466
C 0.227 0.197 1.025
H -0.358 -2.951 2.166
O 3.082 -0.316 0.090
C -0.938 1.040 -1.951
H 2.812 -0.193 -2.323
C -2.538 -0.454 3.319
C 0.441 -0.968 2.001
H 2.469 0.419 0.032
C -1.913 -0.108 -2.088
H 1.908 -2.489 2.348
H 0.948 0.992 1.235
H 3.052 -0.145 2.161
H 1.504 -2.278 0.651
H -2.544 2.124 1.941
H -2.381 -2.584 3.299
C 2.328 0.105 -3.243
H -1.919 0.114 0.713
C 1.002 0.554 -3.229
H -1.312 -1.920 1.140
O 0.405 0.595 -2.006
O -2.505 2.517 -0.551
H 0.455 -0.188 0.032
H -1.104 -1.785 4.183
C 2.967 -0.909 1.381

Structure: C[C@H](Oc1ccc(F)cn1)S(=O)(=O)[C@@H]1CCCCC[C@@H](CCO)C1